**Reaction thermochemistry, computed (gas phase, 298.15 K, ±0.019 to 0.04 eV)**

reaction: reaction enthalpy (eV); ΔG (eV)
COc1csc(CBr)n1 + ClCl → COc1csc(C(Cl)Br)n1 + Cl: -1.052; -1.016
BrC1CCCCNC1 → C1=CCNCCC1 + Br: 0.799; 0.321
N#Cc1ccccc1S(=O)(=O)C1CNCO1 + ClCl → N#Cc1ccccc1S(=O)(=O)C1OCNC1Cl + Cl: -1.083; -1.065
OCC1C=CC1 → O=CC1C=CC1 + [H][H]: 0.754; 0.361
C#CCOc1cccc(O)c1 + O[N+](=O)[O-] → C#CCOc1cc(O)cc([N+](=O)[O-])c1 + O: -1.321; -1.255
CN(C)C(=O)CP(C)C + ClCl → CN(C)C(=O)CP(C)CCl + Cl: -1.177; -1.140